**Geometry and vibrations (computed, isolated molecules, Å, at the energy minimum)**

CSCC(C)(C)CS[C@H]1Cc2[nH]ncc2O1, C11H18N2OS2

Vibrational wavenumbers, cm⁻¹: 28, 36, 50, 76, 88, 120, 152, 173, 186, 198, 211, 230, 231, 272, 276, 293, 314, 345, 348, 382, 456, 464, 472, 480, 572, 669, 675, 723, 739, 742, 752, 777, 800, 810, 842, 854, 897, 919, 946, 962, 969, 979, 980, 993, 1000, 1021, 1036, 1096, 1123, 1153, 1170, 1182, 1217, 1232, 1248, 1265, 1298, 1307, 1318, 1328, 1333, 1342, 1354, 1402, 1402, 1420, 1450, 1469, 1474, 1484, 1492, 1493, 1494, 1498, 1508, 1517, 1572, 1632, 3027, 3029, 3033, 3039, 3044, 3046, 3069, 3101, 3101, 3102, 3107, 3112, 3118, 3119, 3133, 3149, 3270, 3691
Zero-point energy: 7.693 eV
Entropy at 298.15 K (vibrations below 60 cm^-1 counted as 60): 555.1 J/(mol K)
Rotational constants (GHz): 0.753, 0.272, 0.223

34
CSCC(C)(C)CS[C@H]1Cc2[nH]ncc2O1 C11H18N2OS2
S -1.5705 0.0671 -1.7459
H 0.0597 2.1666 -0.8397
C 1.5952 0.0377 0.0444
C 1.9201 -3.5792 0.0673
C -0.1885 2.2208 0.2205
H -1.8012 2.8794 2.3196
N 3.1894 -3.9406 -0.1618
H -1.3590 1.1815 2.5367
C 1.8437 -2.1809 0.1226
H 1.1604 -4.3321 0.1754
H -1.5110 -2.0588 -2.7780
H -2.6729 -2.0521 -1.4405
O 0.9133 -1.2129 0.3818
C 3.1295 -0.2294 0.0983
C 3.1026 -1.7074 -0.0830
H -2.4382 3.7448 0.0646
N 3.8939 -2.7922 -0.2314
C -1.9720 1.8661 1.9518
C -2.5406 2.7275 -0.3156
H -3.5845 2.4293 -0.2120
H -1.2102 -0.3424 0.5751
C -1.6355 1.7729 0.4652
C -1.8699 0.3278 0.0234
S 1.1270 1.3715 1.1369
H 3.5508 0.0597 1.0640
C -1.6827 -1.7294 -1.7562
H 3.6272 0.3416 -0.6816
H -2.2984 2.7333 -1.3784
H -2.9044 0.0541 0.2426
H 4.8739 -2.8433 -0.4332
H -0.0919 3.2647 0.5245
H -0.9231 -2.1532 -1.1035
H -3.0209 1.6190 2.1180
H 1.2888 0.2883 -0.9719

CSCC(C)(C)c1ccc2ccccc2c1, C15H18S

Vibrational wavenumbers, cm⁻¹: 32, 59, 70, 112, 152, 173, 187, 202, 223, 232, 244, 307, 320, 330, 358, 368, 402, 455, 461, 483, 501, 525, 561, 618, 656, 676, 720, 758, 776, 783, 787, 824, 832, 866, 874, 909, 912, 950, 962, 968, 970, 976, 984, 997, 1005, 1033, 1038, 1108, 1149, 1162, 1166, 1180, 1198, 1220, 1235, 1270, 1292, 1294, 1331, 1358, 1380, 1394, 1406, 1417, 1422, 1454, 1469, 1471, 1491, 1493, 1497, 1502, 1512, 1525, 1547, 1621, 1645, 1680, 3031, 3032, 3036, 3047, 3088, 3103, 3109, 3118, 3126, 3136, 3150, 3170, 3173, 3176, 3189, 3192, 3196, 3205
Zero-point energy: 7.860 eV
Entropy at 298.15 K (vibrations below 60 cm^-1 counted as 60): 512.2 J/(mol K)
Rotational constants (GHz): 0.860, 0.301, 0.286

34
CSCC(C)(C)c1ccc2ccccc2c1 C15H18S
H 1.6313 -1.5009 2.2946
C 3.4479 0.2695 1.3380
C -0.1100 -0.8390 1.2614
C 0.0933 -2.2834 -1.8345
H -2.0843 -2.2543 -0.1213
H -2.7565 -0.9100 1.8892
H -4.0682 -0.2074 0.9450
C -3.0186 -0.0925 1.2190
H -2.1072 1.0833 -1.8871
H 5.2913 1.2842 1.0075
C 1.5115 1.1192 0.1127
H 3.8673 -0.4435 2.0358
H -0.0391 -3.1112 -1.1405
C 1.2162 -0.7873 1.5942
H 0.7148 -1.5162 -1.3818
H 1.9237 2.8114 -1.1611
H 0.5753 -2.6551 -2.7359
C -2.6403 1.0586 -0.9385
C -0.6833 0.0768 0.3363
H -2.9085 0.8431 1.7673
C 0.1326 1.0356 -0.2123
H 4.3169 2.9147 -0.5896
H -0.7302 -1.6060 1.7058
H -2.5278 2.0231 -0.4427
C -2.1478 -0.0746 -0.0443
S -1.5109 -1.6424 -2.3529
H -3.4195 -1.5233 -0.9997
H -3.6997 0.9122 -1.1535
C 2.3520 2.1038 -0.4630
C 4.2393 1.2321 0.7653
C 3.6847 2.1596 -0.1442
C -2.3571 -1.4196 -0.7699
H -0.2582 1.7480 -0.9253
C 2.0690 0.1915 1.0261

CSCC(C)(C)c1cccc(O)c1, C11H16OS

Vibrational wavenumbers, cm⁻¹: 33, 70, 84, 135, 194, 200, 203, 230, 236, 242, 294, 318, 346, 350, 365, 391, 434, 477, 486, 519, 545, 640, 697, 713, 723, 777, 800, 829, 864, 884, 901, 937, 956, 966, 978, 988, 1006, 1017, 1034, 1096, 1129, 1162, 1180, 1200, 1211, 1234, 1275, 1292, 1338, 1349, 1354, 1360, 1400, 1418, 1451, 1472, 1482, 1491, 1493, 1500, 1506, 1528, 1543, 1648, 1657, 3032, 3033, 3037, 3045, 3089, 3105, 3111, 3122, 3123, 3134, 3148, 3184, 3187, 3201, 3212, 3840
Zero-point energy: 6.710 eV
Entropy at 298.15 K (vibrations below 60 cm^-1 counted as 60): 480.8 J/(mol K)
Rotational constants (GHz): 0.927, 0.541, 0.479

29
CSCC(C)(C)c1cccc(O)c1 C11H16OS
S -0.2560 1.3175 2.3337
H 1.8533 1.7774 0.5166
H -0.1458 1.5227 -2.6699
C -0.9863 -0.3135 2.5768
H 2.1553 -0.2807 0.0947
C -0.7052 1.8244 -1.7845
H -0.7607 2.9135 -1.7688
H 1.9989 1.6890 -1.2490
H -0.9386 2.8459 0.6893
H 1.2254 3.0804 -0.4865
H -1.8244 -2.9553 -1.0359
C 1.3550 1.9991 -0.4256
C 0.2215 -3.0104 -0.4185
C 1.3335 -2.2397 -0.1082
C -1.0185 -0.9801 -0.8482
C 1.2735 -0.8500 -0.1665
H -1.8838 1.3638 0.5937
H -1.7197 1.4412 -1.8779
C -0.9512 -2.3668 -0.7912
C 0.0963 -0.1987 -0.5319
C -0.0095 1.3204 -0.5147
H -2.0573 -0.2786 2.3860
O 2.4729 -2.8967 0.2550
H -0.8246 -0.5628 3.6233
H 3.1501 -2.2499 0.4648
H 0.2885 -4.0873 -0.3671
H -1.9516 -0.5124 -1.1279
C -0.8697 1.7561 0.6896
H -0.5214 -1.0686 1.9488